Computed reaction enthalpies from bond strengths (gas phase, 298.15 K, bond dissociation enthalpies in kJ/mol, ±2 kJ/mol)

CP(C)COC(=N)CBr + C → COC(=N)CBr + CP(C)C; broken O-C in CP(C)COC(=N)CBr 316.9, C-H in C 438.0; formed O-C in COC(=N)CBr 339.0, C-H in CP(C)C 407.7; ΔH 754.9 - 746.7 = 8.2 kJ/mol